## Computed electron affinities of radicals (gas phase, 298.15 K, ±0.5 kcal/mol)

{"radical": "CC[C]1CC(Br)OC1=O", "anion": "CC[C-]1CC(Br)OC1=O", "electron_affinity_kcal_per_mol": 50.0}